## Computed electron affinities of radicals (isolated molecules, 298.15 K, machine-learned potential, ±0.5 kcal/mol)

| radical | anion | electron affinity (kcal/mol) |
| --- | --- | --- |
| [NH]CCS(=O)(=O)NCCN | [NH-]CCS(=O)(=O)NCCN | 33.0 |
| NCCNS(=O)(=O)[CH]C1CC1 | NCCNS(=O)(=O)[CH-]C1CC1 | 45.7 |
| NC[CH]S(=O)(=O)NCCN | NC[CH-]S(=O)(=O)NCCN | 49.4 |
| NCCNS(=O)(=O)[CH]CO | NCCNS(=O)(=O)[CH-]CO | 53.2 |
| NCCNS(=O)(=O)[CH]C(F)(F)F | NCCNS(=O)(=O)[CH-]C(F)(F)F | 68.2 |
| NCCNS(=O)(=O)CC[O] | NCCNS(=O)(=O)CC[O-] | 68.3 |
| NC(=O)[CH]S(=O)(=O)NCc1ccccc1 | NC(=O)[CH-]S(=O)(=O)NCc1ccccc1 | 70.0 |
| NCC[N]S(=O)(=O)CC1CC1 | NCC[N-]S(=O)(=O)CC1CC1 | 70.6 |
| NC(=O)[CH]S(=O)(=O)NCCl | NC(=O)[CH-]S(=O)(=O)NCCl | 72.0 |
| NCC[N]S(=O)(=O)CCN | NCC[N-]S(=O)(=O)CCN | 73.3 |
| NCCNS(=O)(=O)[CH]C=O | NCCNS(=O)(=O)[CH-]C=O | 74.1 |
| NCCNS(=O)(=O)[CH]C(=O)O | NCCNS(=O)(=O)[CH-]C(=O)O | 75.0 |
| NCC[N]S(=O)(=O)CCO | NCC[N-]S(=O)(=O)CCO | 77.1 |
| NCC[N]S(=O)(=O)CC=O | NCC[N-]S(=O)(=O)CC=O | 80.5 |
| NC(=O)CS(=O)(=O)[N]Cc1ccccc1 | NC(=O)CS(=O)(=O)[N-]Cc1ccccc1 | 81.7 |
| NCC[N]S(=O)(=O)CC(F)(F)F | NCC[N-]S(=O)(=O)CC(F)(F)F | 82.0 |
| [NH]C(=O)CS(=O)(=O)NCc1ccccc1 | [NH-]C(=O)CS(=O)(=O)NCc1ccccc1 | 87.6 |
| NCC[N]S(=O)(=O)CC(=O)O | NCC[N-]S(=O)(=O)CC(=O)O | 90.9 |
| [NH]C(=O)CS(=O)(=O)NCCl | [NH-]C(=O)CS(=O)(=O)NCCl | 91.6 |
| NCCNS(=O)(=O)CC([O])=O | NCCNS(=O)(=O)CC(=O)[O-] | 102.3 |